Enthalpies of isomers, calculated (gas phase, 298.15 K, ±0.014 eV)

**C8H13N5O2**

isomer: ΔH relative to the lowest isomer listed (eV)
NN[C@H]1CC[C@@H](OC(=O)c2cnn[nH]2)C1: 0.025
NN[C@H]1CC[C@H](OC(=O)c2cnn[nH]2)C1: 0.000

**C7H8OS**

C=C(O)Cc1cccs1: 0.573
C=Cc1ccc(SC)o1: 1.066
O[C@H](S)c1ccccc1: 0.000
C[S@](=O)c1ccccc1: 0.666
C=Cc1cscc1OC: 1.128
C/C(S)=C/c1ccco1: 0.879